**Reaction enthalpies from bond strengths, computed (isolated molecules, 298.15 K, bond dissociation enthalpies in kJ/mol, machine-learned potential, ±2 kJ/mol)**

NC(=O)CC(=O)NO + Cl → NC(=O)CC(=O)Cl + NO: ΔH 62.4 kJ/mol
  broken: C-N in NC(=O)CC(=O)NO 336.2, Cl-H in Cl 431.1
  formed: C-Cl in NC(=O)CC(=O)Cl 350.1, N-H in NO 354.8